One bond to hydrogen stretched or pressed, calculated positions (Å) and forces (eV/Å, ±0.009). Atoms in the order of the SMILES, hydrogens last

molecule	bond	relaxed length (Å)	length (Å)	force on H, away from its neighbour (eV/Å)	energy above the relaxed shape (eV)
C/C(=C/S(C)(=O)=O)CO	C5–H15	1.086	0.955	6.553	0.376

# C/C(=C/S(C)(=O)=O)CO

19
positions, forces
C -2.194 0.171 -1.286 -0.030 0.012 -0.004
C -0.811 0.179 -0.703 0.022 0.016 -0.004
C -0.652 0.467 0.595 -0.007 -0.007 -0.009
S 0.838 0.704 1.491 -0.004 0.050 0.090
C 1.351 -0.912 1.981 -1.181 3.420 5.168
O 1.855 1.245 0.620 -0.003 -0.016 0.005
O 0.477 1.434 2.668 -0.005 0.013 -0.019
C 0.257 -0.127 -1.725 0.008 -0.036 0.015
O 1.464 -0.664 -1.255 -0.015 0.005 0.023
H -2.466 -0.840 -1.590 0.004 -0.005 -0.002
H -2.934 0.540 -0.581 0.007 -0.006 -0.006
H -2.225 0.794 -2.182 0.003 -0.005 0.014
H -1.510 0.670 1.223 0.000 0.001 0.006
H 0.562 -1.350 2.587 0.023 0.060 0.046
H 1.524 -1.429 1.197 1.202 -3.565 -5.366
H 2.252 -0.772 2.573 -0.027 0.043 0.060
H 0.419 0.787 -2.309 0.001 0.012 -0.009
H -0.161 -0.865 -2.412 0.002 0.006 0.000
H 1.928 0.041 -0.785 0.001 0.001 -0.005